Reaction enthalpies from bond strengths (calculated, gas phase, 298.15 K, bond dissociation enthalpies in kJ/mol, ±1.8 kJ/mol)

CN(C)CC=O + S -> CS + CNCC=O: ΔH 0.9 kJ/mol
  broken: C-N in CN(C)CC=O 329.5, S-H in S 380.5
  formed: C-S in CS 311.1, N-H in CNCC=O 398.0